**Reaction enthalpies from bond strengths, calculated (gas phase, 298.15 K, bond dissociation enthalpies in kcal/mol, ±0.5 kcal/mol)**

CP(C)C(O)(O)CO + C → CC(O)(O)CO + CPC: ΔH 1.6 kcal/mol
  broken: C-P in CP(C)C(O)(O)CO 68.7, C-H in C 104.7
  formed: C-C in CC(O)(O)CO 91.7, P-H in CPC 80.1

CP(C)CC(O)O + BrBr → CP(C)CBr + OC(O)Br: ΔH -3.8 kcal/mol
  broken: C-C in CP(C)CC(O)O 87.4, Br-Br in BrBr 46.0
  formed: C-Br in CP(C)CBr 66.7, C-Br in OC(O)Br 70.5

CSC(C)(O)O + C → CO + CSC(C)O: ΔH 15.5 kcal/mol
  broken: O-C in CSC(C)(O)O 94.9, C-H in C 104.7
  formed: O-C in CO 91.8, C-H in CSC(C)O 92.3